**Deprotonation enthalpies (calculated, isolated molecules, 298.15 K, machine-learned potential, ±2 kJ/mol)**

C#CCOC(=O)OC:

ion formed: atom, deprotonation enthalpy (kJ/mol)
- [C-]#CCOC(=O)OC: C, 1550.3

CC(=O)Nc1nc2ccc(CO)cc2[nH]1:

- CC(=O)Nc1nc2ccc(CO)cc2[n-]1: N, 1388.7
- [CH2-]C(=O)Nc1nc2ccc(CO)cc2[nH]1: C, 1469.1
- CC(=O)Nc1nc2ccc(C[O-])cc2[nH]1: O, 1543.0